Effects of one substituent, computed (gas phase, 298.15 K, ±0.6 kcal/mol)

Bond dissociation enthalpy:

substituent: molecule, product, bond dissociation enthalpy (kcal/mol)
carboxy: O=C(O)CNS(=O)(=O)c1cccc([N+](=O)[O-])c1, O=C(O)CNS(=O)(=O)c1cc[c]c([N+](=O)[O-])c1 + [H], 114.4
methoxy: COCNS(=O)(=O)c1cccc([N+](=O)[O-])c1, COCNS(=O)(=O)c1cc[c]c([N+](=O)[O-])c1 + [H], 115.9
ethynyl: C#CCNS(=O)(=O)c1cccc([N+](=O)[O-])c1, C#CCNS(=O)(=O)c1cc[c]c([N+](=O)[O-])c1 + [H], 115.9
aminomethyl: NCCNS(=O)(=O)c1cccc([N+](=O)[O-])c1, NCCNS(=O)(=O)c1cc[c]c([N+](=O)[O-])c1 + [H], 115.9
acetoxy: CC(=O)OCNS(=O)(=O)c1cccc([N+](=O)[O-])c1, CC(=O)OCNS(=O)(=O)c1cc[c]c([N+](=O)[O-])c1 + [H], 115.9
hydroxymethyl: O=[N+]([O-])c1cccc(S(=O)(=O)NCCO)c1, O=[N+]([O-])c1[c]ccc(S(=O)(=O)NCCO)c1 + [H], 115.9
tert-butyl: CC(C)(C)CNS(=O)(=O)c1cccc([N+](=O)[O-])c1, CC(C)(C)CNS(=O)(=O)c1cc[c]c([N+](=O)[O-])c1 + [H], 116.0
cyclopropyl: O=[N+]([O-])c1cccc(S(=O)(=O)NCC2CC2)c1, O=[N+]([O-])c1[c]ccc(S(=O)(=O)NCC2CC2)c1 + [H], 116.0
isopropyl: CC(C)CNS(=O)(=O)c1cccc([N+](=O)[O-])c1, CC(C)CNS(=O)(=O)c1cc[c]c([N+](=O)[O-])c1 + [H], 116.0
carbamoyl: NC(=O)CNS(=O)(=O)c1cccc([N+](=O)[O-])c1, NC(=O)CNS(=O)(=O)c1cc[c]c([N+](=O)[O-])c1 + [H], 116.0
acetamido: CC(=O)NCNS(=O)(=O)c1cccc([N+](=O)[O-])c1, CC(=O)NCNS(=O)(=O)c1cc[c]c([N+](=O)[O-])c1 + [H], 116.0
vinyl: C=CCNS(=O)(=O)c1cccc([N+](=O)[O-])c1, C=CCNS(=O)(=O)c1cc[c]c([N+](=O)[O-])c1 + [H], 116.0
fluoro: O=[N+]([O-])c1cccc(S(=O)(=O)NCF)c1, O=[N+]([O-])c1[c]ccc(S(=O)(=O)NCF)c1 + [H], 116.0
methylthio: CSCNS(=O)(=O)c1cccc([N+](=O)[O-])c1, CSCNS(=O)(=O)c1cc[c]c([N+](=O)[O-])c1 + [H], 116.0
formyl: O=CCNS(=O)(=O)c1cccc([N+](=O)[O-])c1, O=CCNS(=O)(=O)c1cc[c]c([N+](=O)[O-])c1 + [H], 116.0
trifluoromethyl: O=[N+]([O-])c1cccc(S(=O)(=O)NCC(F)(F)F)c1, O=[N+]([O-])c1[c]ccc(S(=O)(=O)NCC(F)(F)F)c1 + [H], 116.1
chloro: O=[N+]([O-])c1cccc(S(=O)(=O)NCCl)c1, O=[N+]([O-])c1[c]ccc(S(=O)(=O)NCCl)c1 + [H], 116.1
bromo: O=[N+]([O-])c1cccc(S(=O)(=O)NCBr)c1, O=[N+]([O-])c1[c]ccc(S(=O)(=O)NCBr)c1 + [H], 116.1
amino: NCNS(=O)(=O)c1cccc([N+](=O)[O-])c1, NCNS(=O)(=O)c1cc[c]c([N+](=O)[O-])c1 + [H], 116.1
cyano: N#CCNS(=O)(=O)c1cccc([N+](=O)[O-])c1, N#CCNS(=O)(=O)c1cc[c]c([N+](=O)[O-])c1 + [H], 116.2

trimethylsilyl: C#CCCCC[Si](C)(C)C, C#CC[CH2] + [CH2]C[Si](C)(C)C, 87.5
methylthio: C#CCCCCSC, C#CC[CH2] + [CH2]CSC, 89.5
H: C#CCCCC, C#CC[CH2] + [CH2]C, 89.6
aminomethyl: C#CCCCCCN, C#CC[CH2] + [CH2]CCN, 89.9
methyl: C#CCCCCC, C#CC[CH2] + [CH2]CC, 90.0
methylsulfonyl: C#CCCCCS(C)(=O)=O, C#CC[CH2] + [CH2]CS(C)(=O)=O, 90.1
dimethylamino: C#CCCCCN(C)C, C#CC[CH2] + [CH2]CN(C)C, 90.1
hydroxymethyl: C#CCCCCCO, C#CC[CH2] + [CH2]CCO, 90.2
fluoromethyl: C#CCCCCCF, C#CC[CH2] + [CH2]CCF, 90.3
benzyl: C#CCCCCCc1ccccc1, C#CC[CH2] + [CH2]CCc1ccccc1, 90.3
isopropenyl: C#CCCCCC(=C)C, C#CC[CH2] + [CH2]CC(=C)C, 90.5
carboxy: C#CCCCCC(=O)O, C#CC[CH2] + [CH2]CC(=O)O, 90.6
hydroxy: C#CCCCCO, C#CC[CH2] + [CH2]CO, 90.7
acetamido: C#CCCCCNC(C)=O, C#CC[CH2] + [CH2]CNC(C)=O, 91.1
methoxy: C#CCCCCOC, C#CC[CH2] + [CH2]COC, 91.2
ethynyl: C#CCCCCC#C, C#CC[CH2] + C#CC[CH2], 91.4
fluoro: C#CCCCCF, C#CC[CH2] + [CH2]CF, 91.4
cyano: C#CCCCCC#N, C#CC[CH2] + [CH2]CC#N, 92.0
nitro: C#CCCCC[N+](=O)[O-], C#CC[CH2] + [CH2]C[N+](=O)[O-], 92.3

Proton affinity:

substituent: molecule, product, proton affinity (kcal/mol)
fluoro: CCc1nc(F)c[nH]1, CCc1[nH]cc(F)[nH+]1, 221.8
methylsulfonyl: CCc1nc(S(C)(=O)=O)c[nH]1, CCc1[nH]cc(S(C)(=O)=O)[nH+]1, 222.2
chloro: CCc1nc(Cl)c[nH]1, CCc1[nH]cc(Cl)[nH+]1, 225.4
bromo: CCc1nc(Br)c[nH]1, CCc1[nH]cc(Br)[nH+]1, 226.3
formyl: CCc1nc(C=O)c[nH]1, CCc1[nH]cc(C=O)[nH+]1, 226.6
carboxy: CCc1nc(C(=O)O)c[nH]1, CCc1[nH]cc(C(=O)O)[nH+]1, 226.7
ethynyl: C#Cc1c[nH]c(CC)n1, C#Cc1c[nH]c(CC)[nH+]1, 230.3
acetoxy: CCc1nc(OC(C)=O)c[nH]1, CCc1[nH]cc(OC(C)=O)[nH+]1, 231.1
methoxycarbonyl: CCc1nc(C(=O)OC)c[nH]1, CCc1[nH]cc(C(=O)OC)[nH+]1, 232.3
H: CCc1ncc[nH]1, CCc1[nH]cc[nH+]1, 232.7
methylthio: CCc1nc(SC)c[nH]1, CCc1[nH]cc(SC)[nH+]1, 232.9
methoxy: CCc1nc(OC)c[nH]1, CCc1[nH]cc(OC)[nH+]1, 233.0
vinyl: C=Cc1c[nH]c(CC)n1, C=Cc1c[nH]c(CC)[nH+]1, 233.5
amino: CCc1nc(N)c[nH]1, CCc1[nH]cc(N)[nH+]1, 233.7
phenyl: CCc1nc(-c2ccccc2)c[nH]1, CCc1[nH]cc(-c2ccccc2)[nH+]1, 234.4
acetamido: CCc1nc(NC(C)=O)c[nH]1, CCc1[nH]cc(NC(C)=O)[nH+]1, 234.6
cyclopropyl: CCc1nc(C2CC2)c[nH]1, CCc1[nH]cc(C2CC2)[nH+]1, 235.9
ethyl: CCc1c[nH]c(CC)n1, CCc1c[nH]c(CC)[nH+]1, 236.2
dimethylamino: CCc1nc(N(C)C)c[nH]1, CCc1[nH]cc(N(C)C)[nH+]1, 236.4
tert-butyl: CCc1nc(C(C)(C)C)c[nH]1, CCc1[nH]cc(C(C)(C)C)[nH+]1, 237.2